# Conformers (calculated, gas phase, atoms numbered as in the SMILES, hydrogens last, from a machine-learned potential, ±0.1 kcal/mol)

## C[S@@](=O)CC(=O)SCCCl

conformer  shape                                                                                       energy above the lowest (kcal/mol)
1          C1-S2-C4-C5 -71°; S2-C4-C5-O6 77°; C4-C5-S7-C8 173°; C5-S7-C8-C9 -79°; S7-C8-C9-Cl10 -179°  0.00
2          C1-S2-C4-C5 79°; S2-C4-C5-O6 -72°; C4-C5-S7-C8 -177°; C5-S7-C8-C9 79°; S7-C8-C9-Cl10 178°   0.40
3          C1-S2-C4-C5 78°; S2-C4-C5-O6 -72°; C4-C5-S7-C8 -178°; C5-S7-C8-C9 80°; S7-C8-C9-Cl10 66°    0.94
4          C1-S2-C4-C5 -68°; S2-C4-C5-O6 78°; C4-C5-S7-C8 177°; C5-S7-C8-C9 78°; S7-C8-C9-Cl10 65°     0.95
5          C1-S2-C4-C5 60°; S2-C4-C5-O6 57°; C4-C5-S7-C8 179°; C5-S7-C8-C9 -80°; S7-C8-C9-Cl10 -177°   0.99

## C[S@@](=O)CC(=O)SCc1ccco1

conformer  shape                                                                                       energy above the lowest (kcal/mol)
1          C1-S2-C4-C5 68°; S2-C4-C5-O6 -89°; C4-C5-S7-C8 -172°; C5-S7-C8-C9 79°; S7-C8-C9-C10 -100°   0.00
2          C1-S2-C4-C5 -64°; S2-C4-C5-O6 80°; C4-C5-S7-C8 -180°; C5-S7-C8-C9 82°; S7-C8-C9-C10 -97°    0.42
3          C1-S2-C4-C5 -67°; S2-C4-C5-O6 78°; C4-C5-S7-C8 176°; C5-S7-C8-C9 179°; S7-C8-C9-C10 102°    1.59
4          C1-S2-C4-C5 -175°; S2-C4-C5-O6 121°; C4-C5-S7-C8 -178°; C5-S7-C8-C9 82°; S7-C8-C9-C10 -98°  1.99